## Bonds broken and formed, computed (isolated molecules, 298.15 K, bond dissociation enthalpies in kJ/mol, machine-learned potential, ±2 kJ/mol)

CC(=O)c1cscc1CN + chlorine (ClCl) → hydrogen chloride (Cl) + NCc1cscc1C(=O)CCl: ΔH -100.9 kJ/mol
  broken: H-C in CC(=O)c1cscc1CN 404.9, Cl-Cl in chlorine (ClCl) 242.0
  formed: H-Cl in hydrogen chloride (Cl) 431.1, C-Cl in NCc1cscc1C(=O)CCl 316.7

CC(=O)Nc1coc(C(C)=O)n1 + chlorine (ClCl) → hydrogen chloride (Cl) + CC(=O)Nc1coc(C(=O)CCl)n1: ΔH -96.9 kJ/mol
  broken: H-C in CC(=O)Nc1coc(C(C)=O)n1 406.5, Cl-Cl in chlorine (ClCl) 242.0
  formed: H-Cl in hydrogen chloride (Cl) 431.1, C-Cl in CC(=O)Nc1coc(C(=O)CCl)n1 314.3

N#Cc1cocc1C#N + chlorine (ClCl) → hydrogen chloride (Cl) + N#Cc1coc(Cl)c1C#N: ΔH -103.1 kJ/mol
  broken: H-C in N#Cc1cocc1C#N 511.7, Cl-Cl in chlorine (ClCl) 242.0
  formed: H-Cl in hydrogen chloride (Cl) 431.1, C-Cl in N#Cc1coc(Cl)c1C#N 425.7